Conformers of CC(=O)N(CC#N)c1cc(F)c([P@](C)CC(=O)OCC=O)o1, computed (gas phase, atoms numbered as in the SMILES, hydrogens last, machine-learned potential, ±0.1 kcal/mol):

conformer: shape | ΔE (kcal/mol)
- 1: C1-C2-N4-C5 175°; C2-N4-C5-C6 128°; C2-N4-C8-C9 -97°; C10-C12-P13-C14 -2°; C12-P13-C15-C16 20° | 0.00
- 2: C1-C2-N4-C5 8°; C2-N4-C5-C6 -94°; C2-N4-C8-C9 -4°; C10-C12-P13-C14 1°; C12-P13-C15-C16 37° | 0.96
- 3: C1-C2-N4-C5 -173°; C2-N4-C5-C6 84°; C2-N4-C8-C9 90°; C10-C12-P13-C14 -26°; C12-P13-C15-C16 58° | 2.63
- 4: C1-C2-N4-C5 174°; C2-N4-C5-C6 -101°; C2-N4-C8-C9 -101°; C10-C12-P13-C14 -124°; C12-P13-C15-C16 -178° | 3.64
- 5: C1-C2-N4-C5 -2°; C2-N4-C5-C6 -92°; C2-N4-C8-C9 -12°; C10-C12-P13-C14 -143°; C12-P13-C15-C16 -65° | 4.29